**Deprotonation enthalpies, computed (gas phase, 298.15 K, ±0.02 eV)**

COC(=O)c1ccc2nc(C(=O)O)[nH]c2c1:

ion formed: atom | deprotonation enthalpy (eV)
COC(=O)c1ccc2nc(C(=O)O)[n-]c2c1: N | 14.034
COC(=O)c1ccc2nc(C(=O)[O-])[nH]c2c1: O | 14.263

CNC(=O)COO:

C[N-]C(=O)COO: N | 14.995
CNC(=O)CO[O-]: O | 15.147